Geometry of CS[C@@H]1CC[C@@H](C(=O)OCN)[C@@](SC)(C(=O)O)C1, C11H19NO4S2 (computed, gas phase, Å, at the energy minimum)

37
CS[C@@H]1CC[C@@H](C(=O)OCN)[C@@](SC)(C(=O)O)C1
C 0.615 0.192 0.284
H -0.450 -1.197 -5.357
C 0.712 1.178 -2.019
C -3.113 -1.539 1.053
H -3.398 -1.745 0.025
C -0.761 0.835 -2.211
H 2.121 1.565 -0.432
H 0.545 2.305 -0.171
O 2.414 -0.339 1.683
C 1.236 0.267 1.659
O -1.496 1.806 1.768
S -1.187 0.521 -3.945
H 1.839 -0.616 4.548
C -1.212 -0.300 -1.291
C 3.097 -0.273 2.972
O 0.781 0.851 2.625
H 4.092 -0.635 2.743
O -2.781 1.482 0.012
H -0.598 -1.821 -3.712
C -0.257 -0.979 -4.309
H -3.596 -0.630 1.400
H -0.687 1.435 2.186
C -1.800 1.176 0.643
H -1.366 1.714 -1.981
S -1.323 -1.440 1.239
H 0.813 -0.836 -4.179
N 2.458 -1.104 3.925
H 1.057 -0.695 -0.177
H -2.278 -0.459 -1.428
C 1.048 1.410 -0.548
H 0.962 2.058 -2.610
H -3.420 -2.372 1.682
H 1.331 0.355 -2.386
C -0.914 -0.001 0.186
H 3.127 0.778 3.250
H 3.080 -1.724 4.413
H -0.689 -1.225 -1.544

Rotational constants (GHz): 0.507, 0.234, 0.201